Calculated bond dissociation enthalpies of CC(=O)CC(N)CN (isolated molecules, 298.15 K, from a machine-learned potential, ±1.9 kJ/mol):

| bond | radicals formed | bond dissociation enthalpy (kJ/mol) |
| --- | --- | --- |
| C-C | methyl radical ([CH3]) + NCC(N)C[C]=O | 356.2 |
| C-C | acetyl radical (C[C]=O) + [CH2]C(N)CN | 354.5 |
| C-C | [CH2]C(C)=O + N[CH]CN | 323.6 |
| C-N | CC(=O)C[CH]CN + amino radical ([NH2]) | 368.5 |
| C-C | CC(=O)C[CH]N + [CH2]N | 318.8 |
| C-N | [CH2]C(N)CC(C)=O + amino radical ([NH2]) | 362.7 |
| C-H | [CH2]C(=O)CC(N)CN + hydrogen atom ([H]) | 403.5 |
| C-H | CC(=O)[CH]C(N)CN + hydrogen atom ([H]) | 388.1 |
| C-H | CC(=O)C[C](N)CN + hydrogen atom ([H]) | 380.9 |
| N-H | CC(=O)CC([NH])CN + hydrogen atom ([H]) | 422.3 |
| C-H | CC(=O)CC(N)[CH]N + hydrogen atom ([H]) | 381.1 |
| N-H | CC(=O)CC(N)C[NH] + hydrogen atom ([H]) | 416.5 |